Geometry of C#Cc1nc(C(=O)O)sc1[C@@](O)(C(=O)NC(C)(C)C)c1nnns1, C13H13N5O4S2, calculated (gas phase, Å, at the energy minimum):

37
C#Cc1nc(C(=O)O)sc1[C@@](O)(C(=O)NC(C)(C)C)c1nnns1 C13H13N5O4S2
C -2.6002 1.2053 0.8744
H -2.4043 1.4493 -1.2673
H 3.6070 -4.3406 -1.4774
C -2.5450 2.0664 -0.3833
O 3.1770 3.6686 -1.8675
N -1.3223 0.4873 1.0354
H -0.8185 0.5736 1.9047
H -3.4790 2.6174 -0.4867
H -3.6303 -0.4497 -0.0629
C 0.5796 -0.9344 0.5449
H -1.7270 2.7838 -0.3187
H 4.7378 1.3381 -2.9126
C 3.5769 2.5625 -2.0993
C 2.9958 -2.1679 -1.2502
C -0.8093 -0.3736 0.1548
C -2.7464 2.0852 2.1076
C 2.9466 1.3429 -1.5214
C 3.3280 -3.3197 -1.3804
N 0.3884 -4.7216 -0.2034
H 1.3370 -1.3894 2.2618
N 3.3945 0.1467 -1.7695
C -3.7482 0.2038 0.7981
S -0.2056 -3.3068 -0.8716
N 1.1749 -3.1934 1.2045
H -3.7853 -0.4040 1.7021
C 0.5473 -2.4241 0.3546
N 1.0660 -4.5004 0.8594
C 1.6012 -0.2734 -0.3635
H -1.9237 2.7974 2.1762
C 2.6384 -0.7957 -1.1109
H -4.6925 0.7390 0.7037
O 4.6185 2.3008 -2.8898
S 1.5909 1.4401 -0.4885
O 0.8716 -0.6263 1.8905
H -3.6777 2.6451 2.0506
H -2.7682 1.4823 3.0163
O -1.2937 -0.7146 -0.9147

Rotational constants (GHz): 0.238, 0.200, 0.122